Computed enthalpies of homolysis of C=Cc1cscc1Cl (isolated molecules, 298.15 K, ±0.5 kcal/mol)

{"bond": "C-Cl", "radicals_formed": "C=Cc1[c]csc1 + [Cl] (chlorine atom)", "enthalpy_of_homolysis_kcal_per_mol": 96.8}
{"bond": "C-H", "radicals_formed": "C=[C]c1cscc1Cl + [H] (hydrogen atom)", "enthalpy_of_homolysis_kcal_per_mol": 104.1}
{"bond": "C-H", "radicals_formed": "[CH]=Cc1cscc1Cl + [H] (hydrogen atom)", "enthalpy_of_homolysis_kcal_per_mol": 111.2}
{"bond": "C-H", "radicals_formed": "C=Cc1[c]scc1Cl + [H] (hydrogen atom)", "enthalpy_of_homolysis_kcal_per_mol": 117.6}
{"bond": "C-H", "radicals_formed": "C=Cc1cs[c]c1Cl + [H] (hydrogen atom)", "enthalpy_of_homolysis_kcal_per_mol": 119.7}
{"bond": "C-C", "radicals_formed": "[CH]=C (vinyl radical) + Clc1[c]csc1", "enthalpy_of_homolysis_kcal_per_mol": 120.1}